Reaction enthalpies from bond strengths (computed, isolated molecules, 298.15 K, bond dissociation enthalpies in kJ/mol, machine-learned potential, ±2 kJ/mol):

Fc1cccc(C2CC2)c1 + N -> Nc1cccc(C2CC2)c1 + F
Broken: C-F in Fc1cccc(C2CC2)c1 530, N-H in N 449
Formed: C-N in Nc1cccc(C2CC2)c1 434, F-H in F 570
ΔH = 979 - 1004 = -25 kJ/mol

CSc1ncccc1[N+](=O)[O-] + S -> CSc1ncc(S)cc1[N+](=O)[O-] + [H][H]
Broken: C-H in CSc1ncccc1[N+](=O)[O-] 481, S-H in S 380
Formed: C-S in CSc1ncc(S)cc1[N+](=O)[O-] 370, H-H in [H][H] 435
ΔH = 861 - 805 = 56 kJ/mol